Conformers (computed, isolated molecules, atoms numbered as in the SMILES, hydrogens last, ±0.4 kJ/mol):

CP(C)c1nncnc1CN[C@@H]1CSCN[C@@H]1C(F)F

{"conformer": "1", "shape": "C1-P2-C4-N5 31°; N8-C9-C10-N11 118°; C9-C10-N11-C12 -147°; C10-N11-C12-C13 -61°; N16-C17-C18-F19 58°; N11 on C12 axial; C18 on C17 equatorial", "delta_e_kj_per_mol": 0.00}
{"conformer": "2", "shape": "C1-P2-C4-N5 -96°; N8-C9-C10-N11 -1°; C9-C10-N11-C12 -104°; C10-N11-C12-C13 -169°; N16-C17-C18-F19 -172°; N11 on C12 axial; C18 on C17 equatorial; hydrogen bond N16-H···N8 2.28 Å", "delta_e_kj_per_mol": 5.68}
{"conformer": "3", "shape": "C1-P2-C4-N5 29°; N8-C9-C10-N11 -108°; C9-C10-N11-C12 49°; C10-N11-C12-C13 -168°; N16-C17-C18-F19 59°; N11 on C12 equatorial; C18 on C17 axial", "delta_e_kj_per_mol": 12.36}
{"conformer": "4", "shape": "C1-P2-C4-N5 -7°; N8-C9-C10-N11 -38°; C9-C10-N11-C12 -62°; C10-N11-C12-C13 -68°; N16-C17-C18-F19 58°; N11 on C12 equatorial; C18 on C17 axial", "delta_e_kj_per_mol": 13.51}
{"conformer": "5", "shape": "C1-P2-C4-N5 42°; N8-C9-C10-N11 116°; C9-C10-N11-C12 -46°; C10-N11-C12-C13 -61°; N16-C17-C18-F19 58°; N11 on C12 equatorial; C18 on C17 axial", "delta_e_kj_per_mol": 13.52}

CP(C)c1nncnc1Sc1sc(CCO)nc1/C=N/O

{"conformer": "1", "shape": "C1-P2-C4-N5 95°; N8-C9-S10-C11 -17°; C9-S10-C11-S12 109°; S12-C13-C14-C15 143°; C13-C14-C15-O16 68°; hydrogen bond O16-H···N17 2.09 Å", "delta_e_kj_per_mol": 0.00}
{"conformer": "2", "shape": "C1-P2-C4-N5 0°; N8-C9-S10-C11 4°; C9-S10-C11-S12 83°; S12-C13-C14-C15 -159°; C13-C14-C15-O16 -67°; hydrogen bond O16-H···N17 2.11 Å", "delta_e_kj_per_mol": 9.56}
{"conformer": "3", "shape": "C1-P2-C4-N5 98°; N8-C9-S10-C11 -17°; C9-S10-C11-S12 110°; S12-C13-C14-C15 -167°; C13-C14-C15-O16 178°", "delta_e_kj_per_mol": 12.14}
{"conformer": "4", "shape": "C1-P2-C4-N5 96°; N8-C9-S10-C11 -17°; C9-S10-C11-S12 109°; S12-C13-C14-C15 107°; C13-C14-C15-O16 178°", "delta_e_kj_per_mol": 12.68}
{"conformer": "5", "shape": "C1-P2-C4-N5 99°; N8-C9-S10-C11 -4°; C9-S10-C11-S12 91°; S12-C13-C14-C15 -96°; C13-C14-C15-O16 179°", "delta_e_kj_per_mol": 19.20}

CP(C)c1nnn(C(=O)OC(F)(F)NC(=O)[C@@H]2O[C@@H]2C=O)n1

{"conformer": "1", "shape": "C1-P2-C4-N5 159°; N6-N7-C8-O9 2°; N7-C8-O10-C11 173°; C8-O10-C11-F12 -168°; O10-C11-N14-C15 -30°; hydrogen bond N14-H···O21 2.10 Å", "delta_e_kj_per_mol": 0.00}
{"conformer": "2", "shape": "C1-P2-C4-N5 52°; N6-N7-C8-O9 178°; N7-C8-O10-C11 173°; C8-O10-C11-F12 -170°; O10-C11-N14-C15 -29°; hydrogen bond N14-H···O21 2.12 Å", "delta_e_kj_per_mol": 1.43}
{"conformer": "3", "shape": "C1-P2-C4-N5 -156°; N6-N7-C8-O9 3°; N7-C8-O10-C11 179°; C8-O10-C11-F12 -178°; O10-C11-N14-C15 -56°", "delta_e_kj_per_mol": 3.81}
{"conformer": "4", "shape": "C1-P2-C4-N5 -159°; N6-N7-C8-O9 0°; N7-C8-O10-C11 -175°; C8-O10-C11-F12 -69°; O10-C11-N14-C15 51°", "delta_e_kj_per_mol": 6.20}
{"conformer": "5", "shape": "C1-P2-C4-N5 158°; N6-N7-C8-O9 -179°; N7-C8-O10-C11 178°; C8-O10-C11-F12 65°; O10-C11-N14-C15 66°; hydrogen bond N14-H···O21 2.29 Å", "delta_e_kj_per_mol": 9.36}